## Electron affinities of radicals, computed (isolated molecules, 298.15 K, machine-learned potential, ±0.5 kcal/mol)

radical: anion; electron affinity (kcal/mol)
- [S]c1ccc(C2CC2)cc1: [S-]c1ccc(C2CC2)cc1; 52.3
- [S]c1ccc(Cc2ccccc2)cc1: [S-]c1ccc(Cc2ccccc2)cc1; 55.2
- [S]c1ccc(Cl)cc1: [S-]c1ccc(Cl)cc1; 59.3